**Tautomers, calculated (gas phase, 298.15 K, ±0.5 kcal/mol)**

tautomer A	tautomer B	ΔH (A to B) (kcal/mol)	ΔG (A to B) (kcal/mol)	B at equilibrium (%)
OCN=C(O)OCC1CC1	O=C(NCO)OCC1CC1	-19.6	-20.0	>99
C=C(O)OCC#CC[N+](=O)[O-]	CC(=O)OCC#CC[N+](=O)[O-]	-26.4	-27.1	>99
CC(=O)OCC#CC=[N+]([O-])O	CC(=O)OCC#CC[N+](=O)[O-]	-6.9	-7.0	>99
C=C(O)OCC#CC=[N+]([O-])O	CC(=O)OCC#CC[N+](=O)[O-]	-33.2	-33.8	>99
CC(C=CO)CCl	CC(CCl)CC=O	-8.6	-8.8	>99
C=C(O)CC(N)c1ccncc1	CC(=O)CC(N)c1ccncc1	-11.2	-12.9	>99
CC(O)=CC(N)c1ccncc1	CC(=O)CC(N)c1ccncc1	-8.2	-9.3	>99
N#CN1CCC(=[N+]([O-])O)CC1	N#CN1CCC([N+](=O)[O-])CC1	-11.1	-11.2	>99
NC(O)C(O)=NCO	NC(O)C(=O)NCO	-15.0	-14.7	>99
N=C(O)C(O)NCO	NC(O)C(=O)NCO	-12.4	-13.4	>99
NC(=O)C(O)NCO	NC(O)C(=O)NCO	-0.1	-0.3	62
NC(O)=C(O)NCO	NC(O)C(=O)NCO	-25.8	-25.8	>99
CSCC(N=O)[Si](C)(C)C	CSCC(=NO)[Si](C)(C)C	-16.5	-16.4	>99
CC(=CO)Cc1ccc(C#N)cc1	CC(C=O)Cc1ccc(C#N)cc1	-6.9	-6.7	>99